A molecule relaxed and distorted: calculated positions (nm); atoms in the order of the SMILES, hydrogens last

COOc1ccc(OC(C)=O)o1

Relaxed:
atom x y z
C1 -0.0286 0.3837 -0.0519
O2 0.0412 0.3058 -0.1469
O3 -0.0614 0.2078 -0.1991
C4 -0.0217 0.0872 -0.1617
C5 0.0395 -0.0137 -0.2281
C6 0.0511 -0.1225 -0.1354
C7 -0.0031 -0.0756 -0.0201
O8 -0.0249 -0.1229 0.1050
C9 0.0220 -0.2467 0.1396
C10 -0.0136 -0.2753 0.2820
O11 0.0817 -0.3184 0.0648
O12 -0.0488 0.0505 -0.0320
H13 -0.0633 0.3226 0.0314
H14 -0.1123 0.4360 -0.0983
H15 0.0451 0.4558 -0.0170
H16 0.0720 -0.0104 -0.3305
H17 0.0934 -0.2195 -0.1513
H18 -0.1218 -0.2752 0.2932
H19 0.0269 -0.3719 0.3101
H20 0.0265 -0.1973 0.3463

213.8 kJ/mol higher:
atom x y z
C1 -0.0318 0.3705 -0.0560
O2 0.0392 0.3046 -0.1465
O3 -0.0595 0.2121 -0.1956
C4 -0.0231 0.0843 -0.1624
C5 0.0405 -0.0087 -0.2350
C6 0.0502 -0.1199 -0.1309
C7 0.0018 -0.0744 -0.0186
O8 -0.0271 -0.1249 0.1032
C9 0.0178 -0.2448 0.1430
C10 -0.0147 -0.2804 0.2853
O11 0.0791 -0.3192 0.0531
O12 -0.0492 0.0515 -0.0282
H13 -0.0656 0.3247 0.0299
H14 -0.1145 0.4298 -0.0990
H15 0.0420 0.4525 -0.0123
H16 0.0725 -0.0082 -0.3267
H17 0.0930 -0.2227 -0.1545
H18 -0.1251 -0.2704 0.2926
H19 0.0205 -0.3652 0.3072
H20 0.0248 -0.1987 0.3546